## Calculated conformers of Nc1nnc(NC(=O)c2ncc(C(=O)O)[nH]2)o1 (gas phase, atoms numbered as in the SMILES, hydrogens last, from a machine-learned potential, ±0.1 kcal/mol)

conformer: shape | relative energy (kcal/mol)
1: H18-N1-C2-N3 -18°; N4-C5-N6-C7 179°; C5-N6-C7-O8 0°; N6-C7-C9-N10 0°; C11-C12-C13-O14 180° | 0.00
2: H18-N1-C2-N3 17°; N4-C5-N6-C7 -177°; C5-N6-C7-O8 0°; N6-C7-C9-N10 0°; C11-C12-C13-O14 0° | 0.99
3: H18-N1-C2-N3 -145°; N4-C5-N6-C7 1°; C5-N6-C7-O8 0°; N6-C7-C9-N10 -1°; C11-C12-C13-O14 180° | 2.12
4: H18-N1-C2-N3 16°; N4-C5-N6-C7 0°; C5-N6-C7-O8 1°; N6-C7-C9-N10 0°; C11-C12-C13-O14 0° | 2.96
5: H18-N1-C2-N3 -18°; N4-C5-N6-C7 177°; C5-N6-C7-O8 1°; N6-C7-C9-N10 1°; C11-C12-C13-O14 180° | 5.28